## Computed geometry and vibrations (gas phase, Å, at the energy minimum)

### C/C(=C/CC#N)C1CCC1, C9H13N

23
C/C(=C/CC#N)C1CCC1 C9H13N
C 0.823 -1.774 1.104
C 0.869 -0.517 0.285
C 1.968 -0.210 -0.415
C 2.123 1.022 -1.278
C 1.221 1.017 -2.433
N 0.486 1.005 -3.326
C -0.364 0.329 0.247
C -1.284 0.467 1.486
C -2.492 0.493 0.525
C -1.603 -0.196 -0.532
H 1.714 -2.376 0.946
H -0.049 -2.376 0.847
H 0.749 -1.543 2.167
H 2.815 -0.884 -0.394
H 1.928 1.933 -0.711
H 3.143 1.094 -1.651
H -0.135 1.329 -0.124
H -1.286 -0.446 2.080
H -1.120 1.319 2.142
H -2.739 1.511 0.227
H -3.400 -0.016 0.837
H -1.675 -1.281 -0.456
H -1.691 0.100 -1.574

Vibrational wavenumbers, cm⁻¹: 45, 66, 100, 134, 193, 203, 243, 287, 302, 352, 429, 494, 548, 585, 647, 737, 791, 816, 859, 911, 932, 940, 953, 960, 1010, 1030, 1043, 1072, 1089, 1144, 1207, 1222, 1247, 1256, 1260, 1270, 1280, 1283, 1335, 1354, 1411, 1419, 1478, 1484, 1487, 1495, 1500, 1520, 1708, 2293, 3034, 3059, 3060, 3065, 3068, 3071, 3096, 3113, 3118, 3128, 3130, 3140, 3171
Zero-point energy: 125.3 kcal/mol
Entropy at 298.15 K (vibrations below 60 cm^-1 counted as 60): 422.3 J/(mol K)
Rotational constants (GHz): 1.763, 1.026, 0.752

### C/C(=C/CC#N)CC(=O)O, C7H9NO2

19
C/C(=C/CC#N)CC(=O)O C7H9NO2
C -0.338 1.671 1.381
C 0.091 0.590 0.436
C 0.788 -0.471 0.851
C 1.228 -1.626 -0.007
C 2.685 -1.783 0.021
N 3.835 -1.889 0.058
C -0.339 0.766 -1.007
C -1.562 -0.069 -1.276
O -1.559 -1.162 -1.779
O -2.687 0.531 -0.840
H -1.422 1.791 1.354
H -0.034 1.449 2.401
H 0.100 2.626 1.087
H 1.071 -0.528 1.896
H 0.785 -2.553 0.359
H 0.901 -1.519 -1.039
H -0.571 1.813 -1.192
H 0.437 0.450 -1.699
H -3.410 -0.088 -1.006

Vibrational wavenumbers, cm⁻¹: 22, 41, 61, 110, 141, 208, 259, 286, 339, 355, 434, 476, 497, 547, 592, 635, 735, 825, 861, 910, 934, 944, 966, 1034, 1071, 1092, 1150, 1206, 1242, 1275, 1303, 1334, 1382, 1391, 1422, 1466, 1489, 1499, 1506, 1731, 1813, 2296, 3032, 3062, 3084, 3096, 3126, 3134, 3147, 3166, 3765
Zero-point energy: 95.1 kcal/mol
Entropy at 298.15 K (vibrations below 60 cm^-1 counted as 60): 431.5 J/(mol K)
Rotational constants (GHz): 2.163, 0.763, 0.609

### C/C(=C\CC#N)CC(=O)O, C7H9NO2

19
C/C(=C\CC#N)CC(=O)O C7H9NO2
C -0.850 0.852 1.129
C -0.036 -0.047 0.249
C 1.125 0.269 -0.330
C 1.834 1.592 -0.243
C 3.219 1.428 0.210
N 4.311 1.280 0.561
C -0.611 -1.417 0.027
C -1.875 -1.407 -0.797
O -2.373 -0.451 -1.328
O -2.400 -2.646 -0.885
H -1.051 0.356 2.080
H -1.810 1.060 0.657
H -0.363 1.798 1.343
H 1.621 -0.477 -0.941
H 1.334 2.280 0.433
H 1.863 2.067 -1.224
H -0.848 -1.901 0.977
H 0.100 -2.068 -0.483
H -3.190 -2.569 -1.434

Vibrational wavenumbers, cm⁻¹: 24, 40, 59, 82, 128, 173, 277, 294, 348, 352, 362, 463, 517, 554, 568, 656, 667, 787, 877, 891, 945, 947, 952, 1038, 1061, 1112, 1162, 1208, 1228, 1261, 1310, 1326, 1398, 1412, 1429, 1458, 1470, 1493, 1507, 1738, 1819, 2298, 3042, 3049, 3058, 3099, 3106, 3127, 3150, 3160, 3772
Zero-point energy: 94.7 kcal/mol
Entropy at 298.15 K (vibrations below 60 cm^-1 counted as 60): 437.3 J/(mol K)
Rotational constants (GHz): 3.498, 0.525, 0.502

### C/C(=C/CC#N)CCl, C6H8ClN

16
C/C(=C/CC#N)CCl C6H8ClN
C -1.359 -1.153 -1.198
C -0.496 -0.208 -0.418
C 0.255 -0.623 0.606
C 1.086 0.254 1.502
C 2.522 0.025 1.314
N 3.651 -0.164 1.151
C -0.553 1.222 -0.853
Cl -1.987 2.042 -0.142
H -1.299 -2.164 -0.802
H -2.399 -0.826 -1.162
H -1.059 -1.171 -2.247
H 0.265 -1.679 0.847
H 0.882 1.311 1.344
H 0.850 0.041 2.545
H -0.672 1.294 -1.931
H 0.314 1.800 -0.556

Vibrational wavenumbers, cm⁻¹: 17, 31, 106, 182, 189, 286, 304, 357, 381, 473, 524, 568, 740, 807, 864, 916, 942, 961, 1033, 1070, 1096, 1174, 1216, 1278, 1293, 1330, 1390, 1422, 1471, 1488, 1500, 1518, 1730, 2297, 3034, 3066, 3098, 3102, 3122, 3136, 3166, 3169
Zero-point energy: 79.8 kcal/mol
Entropy at 298.15 K (vibrations below 60 cm^-1 counted as 60): 398.7 J/(mol K)
Rotational constants (GHz): 2.812, 0.843, 0.712

### C/C(=C\CC#N)CCl, C6H8ClN

16
C/C(=C\CC#N)CCl C6H8ClN
C -0.408 1.551 0.531
C 0.475 0.376 0.249
C 0.139 -0.717 -0.444
C -1.192 -0.989 -1.088
C -1.756 -2.260 -0.626
N -2.182 -3.269 -0.254
C 1.855 0.454 0.820
Cl 2.794 1.789 0.068
H -0.453 1.734 1.606
H 0.007 2.448 0.071
H -1.423 1.419 0.169
H 0.881 -1.496 -0.575
H -1.077 -1.054 -2.171
H -1.912 -0.201 -0.886
H 1.834 0.672 1.885
H 2.416 -0.458 0.644

Vibrational wavenumbers, cm⁻¹: 26, 62, 78, 118, 191, 280, 305, 352, 366, 461, 548, 556, 727, 802, 866, 934, 946, 947, 1028, 1061, 1104, 1198, 1212, 1266, 1301, 1323, 1399, 1433, 1470, 1483, 1495, 1502, 1730, 2299, 3044, 3058, 3087, 3107, 3129, 3152, 3158, 3164
Zero-point energy: 79.7 kcal/mol
Entropy at 298.15 K (vibrations below 60 cm^-1 counted as 60): 404.4 J/(mol K)
Rotational constants (GHz): 4.803, 0.636, 0.605

### C/C(=C/CC#N)CO, C6H9NO

17
C/C(=C/CC#N)CO C6H9NO
C 0.632 1.731 -1.067
C 0.362 0.565 -0.163
C -0.809 0.445 0.473
C -1.226 -0.664 1.403
C -2.262 -1.504 0.794
N -3.072 -2.158 0.291
C 1.477 -0.439 -0.079
O 1.719 -1.052 -1.340
H -0.229 2.392 -1.134
H 1.484 2.305 -0.700
H 0.889 1.381 -2.066
H -1.562 1.207 0.312
H -1.636 -0.246 2.323
H -0.395 -1.305 1.686
H 1.295 -1.196 0.684
H 2.408 0.067 0.176
H 0.924 -1.527 -1.593

Vibrational wavenumbers, cm⁻¹: 2, 66, 104, 173, 249, 282, 289, 317, 354, 398, 470, 544, 626, 778, 872, 937, 941, 956, 1030, 1066, 1069, 1109, 1189, 1227, 1283, 1323, 1366, 1394, 1419, 1425, 1474, 1485, 1502, 1521, 1728, 2295, 3038, 3052, 3068, 3098, 3106, 3130, 3136, 3159, 3831
Zero-point energy: 88.5 kcal/mol
Entropy at 298.15 K (vibrations below 60 cm^-1 counted as 60): 396.0 J/(mol K)
Rotational constants (GHz): 3.224, 1.117, 0.972